**Calculated proton affinities of OB(O)Cc1ccsc1 (isolated molecules, 298.15 K, machine-learned potential, ±0.5 kcal/mol)**

| ion formed | atom | proton affinity (kcal/mol) |
| --- | --- | --- |
| OB([OH2+])Cc1ccsc1 | O | 181.4 |